## Calculated conformers (gas phase, atoms numbered as in the SMILES, hydrogens last, ±0.004 eV)

### CC(=O)O[C@@H]1CC[C@@H](Cc2ccccc2)C1

conformer: shape, energy above the lowest (eV)
1: C1-C2-O4-C5 178°; C2-O4-C5-C6 -78°; C7-C8-C9-C10 -63°; C8-C9-C10-C11 100°, 0.000
2: C1-C2-O4-C5 -179°; C2-O4-C5-C6 -75°; C7-C8-C9-C10 -63°; C8-C9-C10-C11 99°, 0.002
3: C1-C2-O4-C5 -180°; C2-O4-C5-C6 -165°; C7-C8-C9-C10 -64°; C8-C9-C10-C11 100°, 0.005
4: C1-C2-O4-C5 -178°; C2-O4-C5-C6 -166°; C7-C8-C9-C10 -179°; C8-C9-C10-C11 -98°, 0.006
5: C1-C2-O4-C5 -180°; C2-O4-C5-C6 -80°; C7-C8-C9-C10 -178°; C8-C9-C10-C11 78°, 0.006

### CC(=O)O[C@@H]1CC[C@@H](F)C1

1: C1-C2-O4-C5 179°; C2-O4-C5-C6 -169°, 0.000
2: C1-C2-O4-C5 179°; C2-O4-C5-C6 -169°, 0.000
3: C1-C2-O4-C5 -180°; C2-O4-C5-C6 -82°, 0.004
4: C1-C2-O4-C5 180°; C2-O4-C5-C6 57°, 0.073
5: C1-C2-O4-C5 180°; C2-O4-C5-C6 66°, 0.133

### CC(=O)O[C@@H]1CC[C@@H](S(C)(=O)=O)C1

1: C1-C2-O4-C5 178°; C2-O4-C5-C6 -169°; C7-C8-S9-C10 179°, 0.000
2: C1-C2-O4-C5 180°; C2-O4-C5-C6 -169°; C7-C8-S9-C10 179°, 0.001
3: C1-C2-O4-C5 178°; C2-O4-C5-C6 -82°; C7-C8-S9-C10 180°, 0.014
4: C1-C2-O4-C5 179°; C2-O4-C5-C6 -82°; C7-C8-S9-C10 -69°, 0.015
5: C1-C2-O4-C5 -179°; C2-O4-C5-C6 -167°; C7-C8-S9-C10 -70°, 0.019